Vibrations (computed, isolated molecules, harmonic):

C[C@@](CCS(N)(=O)=O)(c1ccccc1)S(=O)(=O)Nc1cccnc1, C15H19N3O4S2:

Frequencies (harmonic, cm-1): 20, 21, 34, 44, 55, 61, 73, 99, 123, 143, 162, 186, 207, 231, 248, 256, 277, 295, 307, 312, 320, 332, 348, 361, 384, 414, 416, 428, 462, 490, 498, 506, 530, 544, 552, 589, 613, 626, 630, 662, 664, 693, 715, 725, 752, 765, 782, 812, 832, 845, 865, 907, 914, 926, 930, 952, 968, 978, 998, 1005, 1014, 1018, 1040, 1050, 1064, 1066, 1089, 1095, 1107, 1121, 1137, 1175, 1178, 1185, 1194, 1210, 1217, 1220, 1252, 1257, 1284, 1290, 1319, 1340, 1348, 1366, 1382, 1390, 1415, 1419, 1426, 1454, 1480, 1484, 1488, 1501, 1518, 1521, 1535, 1595, 1628, 1628, 1635, 1649, 3050, 3052, 3080, 3129, 3134, 3149, 3151, 3159, 3182, 3185, 3194, 3206, 3207, 3213, 3219, 3230, 3534, 3556, 3645
Zero-point energy: 891 kJ/mol
Entropy at 298.15 K (vibrations below 60 cm^-1 counted as 60): 657.7 J/(mol K)
Rotational constants (GHz): 0.341, 0.139, 0.116

C[C@@](CCSC1CCCC1)(NN)c1ccnnc1NC1NCCN1, C16H29N7S:

Frequencies (harmonic, cm-1): 12, 21, 27, 37, 44, 51, 74, 88, 93, 98, 126, 135, 150, 162, 197, 218, 229, 234, 250, 260, 278, 306, 321, 328, 348, 354, 373, 380, 401, 462, 501, 545, 564, 599, 602, 609, 634, 640, 648, 662, 720, 730, 749, 775, 789, 791, 801, 811, 831, 846, 859, 884, 901, 908, 918, 918, 932, 933, 951, 956, 960, 961, 968, 971, 1006, 1024, 1031, 1054, 1067, 1077, 1085, 1096, 1100, 1114, 1129, 1151, 1157, 1158, 1160, 1182, 1198, 1214, 1219, 1232, 1241, 1244, 1248, 1251, 1258, 1278, 1283, 1304, 1308, 1314, 1319, 1334, 1338, 1344, 1356, 1357, 1364, 1378, 1386, 1388, 1404, 1425, 1430, 1448, 1461, 1468, 1487, 1490, 1492, 1496, 1500, 1506, 1516, 1517, 1520, 1527, 1546, 1608, 1636, 1681, 2977, 3033, 3036, 3045, 3046, 3050, 3054, 3056, 3062, 3072, 3084, 3092, 3093, 3100, 3102, 3106, 3110, 3110, 3113, 3123, 3126, 3192, 3216, 3426, 3442, 3525, 3554, 3564, 3574
Zero-point energy: 1220 kJ/mol
Entropy at 298.15 K (vibrations below 60 cm^-1 counted as 60): 690.1 J/(mol K)
Rotational constants (GHz): 0.274, 0.158, 0.121

C[C@@H](CCc1cc2c(n1P(C)C)[C@H](NO)C2)c1ncco1, C15H22N3O2P:

Frequencies (harmonic, cm-1): 15, 32, 43, 58, 71, 83, 95, 99, 105, 150, 164, 183, 188, 206, 213, 218, 226, 241, 253, 268, 294, 309, 320, 331, 376, 394, 456, 475, 483, 512, 543, 602, 621, 651, 663, 696, 699, 725, 746, 764, 777, 804, 841, 841, 845, 850, 865, 886, 914, 921, 929, 940, 947, 956, 975, 982, 1025, 1036, 1049, 1062, 1086, 1093, 1108, 1116, 1129, 1133, 1162, 1169, 1183, 1211, 1222, 1233, 1248, 1282, 1304, 1310, 1319, 1328, 1338, 1352, 1373, 1386, 1391, 1397, 1414, 1418, 1451, 1458, 1469, 1472, 1479, 1486, 1489, 1490, 1495, 1504, 1509, 1514, 1569, 1613, 1618, 3023, 3030, 3035, 3038, 3045, 3054, 3055, 3068, 3079, 3099, 3109, 3114, 3118, 3119, 3123, 3132, 3134, 3232, 3262, 3304, 3454, 3836
Zero-point energy: 938 kJ/mol
Entropy at 298.15 K (vibrations below 60 cm^-1 counted as 60): 642.6 J/(mol K)
Rotational constants (GHz): 0.400, 0.262, 0.210

C[C@@](CCc1ccccc1)(C/N=C/c1ncns1)c1nnns1, C15H16N6S2:

Frequencies (harmonic, cm-1): 22, 23, 29, 55, 64, 72, 82, 93, 108, 131, 148, 191, 204, 217, 273, 281, 310, 320, 331, 347, 383, 394, 412, 423, 473, 506, 533, 539, 567, 584, 627, 628, 648, 656, 690, 698, 711, 715, 742, 753, 776, 794, 843, 862, 895, 910, 917, 927, 937, 947, 962, 989, 995, 1007, 1014, 1021, 1028, 1051, 1055, 1076, 1099, 1122, 1153, 1174, 1181, 1197, 1201, 1227, 1234, 1242, 1259, 1264, 1273, 1302, 1318, 1332, 1339, 1356, 1370, 1384, 1392, 1417, 1427, 1452, 1483, 1484, 1490, 1498, 1508, 1517, 1533, 1534, 1631, 1653, 1697, 3010, 3028, 3038, 3040, 3075, 3076, 3078, 3093, 3115, 3130, 3164, 3175, 3187, 3197, 3209, 3235
Zero-point energy: 787 kJ/mol
Entropy at 298.15 K (vibrations below 60 cm^-1 counted as 60): 625.0 J/(mol K)
Rotational constants (GHz): 0.515, 0.132, 0.122

C[C@@](CCc1ccccc1)(C/N=C\c1ncns1)c1nnns1, C15H16N6S2:

Frequencies (harmonic, cm-1): 22, 34, 46, 48, 71, 76, 79, 85, 104, 137, 191, 202, 212, 237, 239, 266, 271, 319, 336, 363, 395, 410, 413, 446, 466, 492, 548, 561, 580, 601, 619, 628, 631, 656, 675, 693, 711, 737, 752, 779, 795, 806, 852, 861, 887, 904, 912, 928, 929, 940, 947, 970, 988, 1000, 1005, 1017, 1028, 1038, 1042, 1052, 1078, 1111, 1117, 1154, 1173, 1186, 1199, 1218, 1223, 1233, 1260, 1283, 1288, 1298, 1320, 1329, 1355, 1381, 1389, 1394, 1397, 1418, 1435, 1453, 1462, 1481, 1485, 1491, 1502, 1511, 1526, 1532, 1630, 1652, 1686, 3031, 3035, 3039, 3046, 3077, 3093, 3110, 3117, 3124, 3138, 3165, 3166, 3182, 3190, 3202, 3233
Zero-point energy: 787 kJ/mol
Entropy at 298.15 K (vibrations below 60 cm^-1 counted as 60): 622.1 J/(mol K)
Rotational constants (GHz): 0.413, 0.157, 0.132